Condensation of the acid with methylamine with CN by substituent, computed (gas phase, 298.15 K, ±0.5 kcal/mol)

substituent: molecule, product, reaction enthalpy (kcal/mol)
mercapto: C=CCNC(S)C(=O)O, C=CCNC(S)C(=O)NC + O, -9.3
propynyl: C=CCNC(C#CC)C(=O)O, C=CCNC(C#CC)C(=O)NC + O, -9.1
acetamido: C=CCNC(NC(C)=O)C(=O)O, C=CCNC(NC(C)=O)C(=O)NC + O, -8.9
nitro: C=CCNC(C(=O)O)[N+](=O)[O-], C=CCNC(C(=O)NC)[N+](=O)[O-] + O, -8.8
H: C=CCNCC(=O)O, C=CCNCC(=O)NC + O, -8.8
4-pyridyl: C=CCNC(C(=O)O)c1ccncc1, C=CCNC(C(=O)NC)c1ccncc1 + O, -8.3
dimethylamino: C=CCNC(C(=O)O)N(C)C, C=CCNC(C(=O)NC)N(C)C + O, -6.3